Electron affinities of radicals, computed (isolated molecules, 298.15 K, from a machine-learned potential, ±0.02 eV):

radical,anion,electron affinity (eV)
NC(=O)[CH][SiH2]c1ccncc1,NC(=O)[CH-][SiH2]c1ccncc1,2.518